# Calculated conformers (gas phase, atoms numbered as in the SMILES, hydrogens last, machine-learned potential, ±0.004 eV)

## O=C(Cc1cnc2cccnc2n1)[C@@H]1CC[C@@H]2CCC[C@@H]2N1

conformer: shape, energy above the lowest (eV)
1: O1-C2-C3-C4 82°; C2-C3-C4-C5 -124°; O1-C2-C14-C15 -34°; hydrogen bond N22-H···N13 2.12 Å, 0.000
2: O1-C2-C3-C4 83°; C2-C3-C4-C5 -75°; O1-C2-C14-C15 8°; C2 on C14 axial; C18 on C17 equatorial; C20 on C21 axial, 0.023
3: O1-C2-C3-C4 96°; C2-C3-C4-C5 -82°; O1-C2-C14-C15 99°, 0.042
4: O1-C2-C3-C4 -92°; C2-C3-C4-C5 61°; O1-C2-C14-C15 145°; C2 on C14 axial; C18 on C17 equatorial; C20 on C21 axial, 0.044
5: O1-C2-C3-C4 -129°; C2-C3-C4-C5 91°; O1-C2-C14-C15 88°, 0.064

## O=C(Cc1cnc2cccnc2n1)[C@@H]1CC[C@@H]2CCC[C@H]2N1

1: O1-C2-C3-C4 -112°; C2-C3-C4-C5 101°; O1-C2-C14-C15 -22°; hydrogen bond N22-H···N13 2.24 Å, 0.000
2: O1-C2-C3-C4 -68°; C2-C3-C4-C5 69°; O1-C2-C14-C15 107°; hydrogen bond N22-H···O1 2.16 Å, 0.002
3: O1-C2-C3-C4 96°; C2-C3-C4-C5 -79°; O1-C2-C14-C15 100°; hydrogen bond N22-H···O1 2.19 Å, 0.019
4: O1-C2-C3-C4 -33°; C2-C3-C4-C5 71°; O1-C2-C14-C15 101°; hydrogen bond N22-H···O1 2.17 Å, 0.019
5: O1-C2-C3-C4 -28°; C2-C3-C4-C5 72°; O1-C2-C14-C15 100°; hydrogen bond N22-H···O1 2.18 Å, 0.022